Computed enthalpies of homolysis (isolated molecules, 298.15 K, some bonds left out, ±0.02 eV)

CC(C(N)=O)C(=O)O:

| bond | radicals formed | enthalpy of homolysis (eV) |
| --- | --- | --- |
| N-H | CC(C([NH])=O)C(=O)O + hydrogen atom, [H] | 4.938 |
| O-H | CC(C(N)=O)C([O])=O + hydrogen atom, [H] | 4.795 |
| C-O | CC([C]=O)C(N)=O + hydroxyl radical, [OH] | 4.752 |
| C-H | [CH2]C(C(N)=O)C(=O)O + hydrogen atom, [H] | 4.455 |
| C-N | CC([C]=O)C(=O)O + amino radical, [NH2] | 4.393 |
| C-H | C[C](C(N)=O)C(=O)O + hydrogen atom, [H] | 3.803 |
| C-C | C[CH]C(N)=O + O=[C]O | 3.705 |
| C-C | methyl radical, [CH3] + NC(=O)[CH]C(=O)O | 3.543 |
| C-C | C[CH]C(=O)O + N[C]=O | 3.438 |

COCCCCCOC(C)=O:

| bond | radicals formed | enthalpy of homolysis (eV) |
| --- | --- | --- |
| C-H | COC[CH]CCCOC(C)=O + hydrogen atom, [H] | 4.317 |
| C-O | COCCCCC[O] + acetyl radical, C[C]=O | 4.294 |
| C-H | COCCC[CH]COC(C)=O + hydrogen atom, [H] | 4.285 |
| C-H | [CH2]C(=O)OCCCCCOC + hydrogen atom, [H] | 4.268 |
| C-H | COCC[CH]CCOC(C)=O + hydrogen atom, [H] | 4.266 |
| C-H | COCCCC[CH]OC(C)=O + hydrogen atom, [H] | 4.201 |
| C-H | [CH2]OCCCCCOC(C)=O + hydrogen atom, [H] | 4.168 |
| C-H | CO[CH]CCCCOC(C)=O + hydrogen atom, [H] | 4.081 |
| C-C | COCCCCCO[C]=O + methyl radical, [CH3] | 4.032 |
| C-C | [CH2]CCOC + [CH2]COC(C)=O | 3.886 |
| C-C | [CH2]COC + [CH2]CCOC(C)=O | 3.876 |
| C-C | [CH2]CCCOC + [CH2]OC(C)=O | 3.845 |
| C-O | [CH2]CCCCOC + CC([O])=O | 3.840 |
| C-C | [CH2]OC + [CH2]CCCOC(C)=O | 3.721 |
| C-O | methoxy radical, C[O] + [CH2]CCCCOC(C)=O | 3.700 |
| C-O | methyl radical, [CH3] + CC(=O)OCCCCC[O] | 3.623 |

CN(C)C(=O)CF:

| bond | radicals formed | enthalpy of homolysis (eV) |
| --- | --- | --- |
| C-F | [CH2]C(=O)N(C)C + fluorine atom, [F] | 4.601 |
| C-H | CN(C)C(=O)[CH]F + hydrogen atom, [H] | 4.116 |
| C-H | [CH2]N(C)C(=O)CF + hydrogen atom, [H] | 4.041 |
| C-N | C[N]C + O=[C]CF | 3.940 |
| C-N | methyl radical, [CH3] + C[N]C(=O)CF | 3.865 |
| C-C | CN(C)[C]=O + [CH2]F | 3.618 |

N#CC(N)(Br)CO:

| bond | radicals formed | enthalpy of homolysis (eV) |
| --- | --- | --- |
| C-C | [C]#N + N[C](Br)CO | 4.707 |
| O-H | N#CC(N)(Br)C[O] + hydrogen atom, [H] | 4.609 |
| N-H | N#CC([NH])(Br)CO + hydrogen atom, [H] | 4.493 |
| C-N | N#C[C](Br)CO + amino radical, [NH2] | 3.553 |
| C-C | N#C[C](N)Br + [CH2]O | 3.294 |
| C-Br | N#C[C](N)CO + bromine atom, [Br] | 2.286 |

Fc1ccc(C(F)(F)F)nc1:

| bond | radicals formed | enthalpy of homolysis (eV) |
| --- | --- | --- |
| C-F | fluorine atom, [F] + FC(F)(F)c1cc[c]cn1 | 5.449 |
| C-F | F[C](F)c1ccc(F)cn1 + fluorine atom, [F] | 5.179 |
| C-H | Fc1[c]cc(C(F)(F)F)nc1 + hydrogen atom, [H] | 5.007 |
| C-H | Fc1c[c]c(C(F)(F)F)nc1 + hydrogen atom, [H] | 4.962 |
| C-H | Fc1[c]nc(C(F)(F)F)cc1 + hydrogen atom, [H] | 4.736 |
| C-C | Fc1cc[c]nc1 + F[C](F)F | 4.553 |

ONc1cn[nH]c1:

| bond | radicals formed | enthalpy of homolysis (eV) |
| --- | --- | --- |
| C-H | ONc1[c][nH]nc1 + hydrogen atom, [H] | 5.221 |
| C-H | ONc1[c]n[nH]c1 + hydrogen atom, [H] | 5.110 |
| N-H | ONC1=C[N]N=C1 + hydrogen atom, [H] | 4.183 |
| C-N | [NH]O + [c]1cn[nH]c1 | 3.803 |
| N-H | O[N]c1cn[nH]c1 + hydrogen atom, [H] | 3.148 |
| O-H | [O]Nc1cn[nH]c1 + hydrogen atom, [H] | 3.127 |
| N-O | hydroxyl radical, [OH] + [NH]c1cn[nH]c1 | 2.060 |

CC(=O)N[SiH2]Cc1ccc(Cl)cc1:

| bond | radicals formed | enthalpy of homolysis (eV) |
| --- | --- | --- |
| N-Si | CC([NH])=O + [SiH2]Cc1ccc(Cl)cc1 | 5.001 |
| C-H | CC(=O)N[SiH2]Cc1c[c]c(Cl)cc1 + hydrogen atom, [H] | 4.948 |
| C-H | CC(=O)N[SiH2]Cc1[c]cc(Cl)cc1 + hydrogen atom, [H] | 4.925 |
| N-H | CC(=O)[N][SiH2]Cc1ccc(Cl)cc1 + hydrogen atom, [H] | 4.835 |
| C-N | acetyl radical, C[C]=O + [NH][SiH2]Cc1ccc(Cl)cc1 | 4.609 |
| C-C | [CH2][SiH2]NC(C)=O + Clc1cc[c]cc1 | 4.514 |
| C-H | [CH2]C(=O)N[SiH2]Cc1ccc(Cl)cc1 + hydrogen atom, [H] | 4.268 |
| C-Cl | CC(=O)N[SiH2]Cc1cc[c]cc1 + chlorine atom, [Cl] | 4.221 |
| Si-H | CC(=O)N[SiH]Cc1ccc(Cl)cc1 + hydrogen atom, [H] | 4.038 |
| C-H | CC(=O)N[SiH2][CH]c1ccc(Cl)cc1 + hydrogen atom, [H] | 3.910 |
| C-C | methyl radical, [CH3] + O=[C]N[SiH2]Cc1ccc(Cl)cc1 | 3.886 |
| C-Si | CC(=O)N[SiH2] + [CH2]c1ccc(Cl)cc1 | 3.473 |

CCCNC(=O)C(N)C(=O)OC:

| bond | radicals formed | enthalpy of homolysis (eV) |
| --- | --- | --- |
| N-H | CCC[N]C(=O)C(N)C(=O)OC + hydrogen atom, [H] | 4.784 |
| C-H | [CH2]CCNC(=O)C(N)C(=O)OC + hydrogen atom, [H] | 4.399 |
| N-H | CCCNC(=O)C([NH])C(=O)OC + hydrogen atom, [H] | 4.384 |
| C-O | CCCNC(=O)C(N)[C]=O + methoxy radical, C[O] | 4.363 |
| C-H | [CH2]OC(=O)C(N)C(=O)NCCC + hydrogen atom, [H] | 4.342 |
| C-H | C[CH]CNC(=O)C(N)C(=O)OC + hydrogen atom, [H] | 4.292 |
| C-N | CCC[NH] + COC(=O)C(N)[C]=O | 4.291 |
| C-N | [CH2]CC + COC(=O)C(N)C([NH])=O | 4.290 |
| C-H | CC[CH]NC(=O)C(N)C(=O)OC + hydrogen atom, [H] | 4.012 |
| C-C | methyl radical, [CH3] + [CH2]CNC(=O)C(N)C(=O)OC | 3.893 |
| C-O | CCCNC(=O)C(N)C([O])=O + methyl radical, [CH3] | 3.795 |
| C-C | ethyl radical, [CH2]C + [CH2]NC(=O)C(N)C(=O)OC | 3.550 |
| C-C | CCCNC(=O)[CH]N + CO[C]=O | 3.460 |
| C-N | CCCNC(=O)[CH]C(=O)OC + amino radical, [NH2] | 3.381 |
| C-H | CCCNC(=O)[C](N)C(=O)OC + hydrogen atom, [H] | 3.052 |
| C-C | CCCN[C]=O + COC(=O)[CH]N | 2.968 |